Reaction enthalpies from bond strengths (calculated, gas phase, 298.15 K, bond dissociation enthalpies in kcal/mol, ±0.5 kcal/mol)

CC(C)(C)CC(C)(C)C=O + Br -> CC(C)(C)CC(C)(C)Br + C=O
Broken: C-C in CC(C)(C)CC(C)(C)C=O 77.8, Br-H in Br 87.2
Formed: C-Br in CC(C)(C)CC(C)(C)Br 65.8, C-H in C=O 88.1
ΔH = 165.0 - 153.9 = 11.1 kcal/mol

CC(=O)Oc1csc([N+](=O)[O-])n1 + CCl -> Cc1csc([N+](=O)[O-])n1 + CC(=O)OCl
Broken: C-O in CC(=O)Oc1csc([N+](=O)[O-])n1 102.9, C-Cl in CCl 83.6
Formed: C-C in Cc1csc([N+](=O)[O-])n1 108.5, O-Cl in CC(=O)OCl 47.0
ΔH = 186.5 - 155.5 = 31.0 kcal/mol

CSc1ccc(S)cn1 + O -> Oc1ccc(S)cn1 + CS
Broken: C-S in CSc1ccc(S)cn1 84.8, O-H in O 118.6
Formed: C-O in Oc1ccc(S)cn1 115.2, S-H in CS 86.1
ΔH = 203.4 - 201.3 = 2.1 kcal/mol